Calculated bond dissociation enthalpies (gas phase, 298.15 K, some bonds left out, machine-learned potential, ±0.03 eV):

CC(C)(CCl)C1OCC(CCO)C1F:

bond: radicals formed | bond dissociation enthalpy (eV)
C-F: CC(C)(CCl)C1[CH]C(CCO)CO1 + fluorine atom ([F]) | 4.859
O-H: CC(C)(CCl)C1OCC(CC[O])C1F + hydrogen atom ([H]) | 4.560
C-H: [CH2]C(C)(CCl)C1OCC(CCO)C1F + hydrogen atom ([H]) | 4.415
C-H: CC(C)(CCl)C1OCC(CCO)[C]1F + hydrogen atom ([H]) | 4.353
C-H: CC(C)(CCl)C1OCC([CH]CO)C1F + hydrogen atom ([H]) | 4.350
C-H: CC(C)([CH]Cl)C1OCC(CCO)C1F + hydrogen atom ([H]) | 4.266
C-H: CC(C)(CCl)C1OC[C](CCO)C1F + hydrogen atom ([H]) | 4.188
C-H: CC(C)(CCl)C1O[CH]C(CCO)C1F + hydrogen atom ([H]) | 4.140
C-H: CC(C)(CCl)C1OCC(C[CH]O)C1F + hydrogen atom ([H]) | 4.122
C-O: [CH2]CC1COC(C(C)(C)CCl)C1F + hydroxyl radical ([OH]) | 4.113
C-H: CC(C)(CCl)[C]1OCC(CCO)C1F + hydrogen atom ([H]) | 3.942
C-C: CC(C)(CCl)C1OC[CH]C1F + [CH2]CO | 3.921
C-C: [CH2]C1COC(C(C)(C)CCl)C1F + [CH2]O | 3.779
C-C: methyl radical ([CH3]) + C[C](CCl)C1OCC(CCO)C1F | 3.777
C-C: C[C](C)C1OCC(CCO)C1F + [CH2]Cl | 3.775
C-Cl: [CH2]C(C)(C)C1OCC(CCO)C1F + chlorine atom ([Cl]) | 3.712
C-C: C[C](C)CCl + OCCC1CO[CH]C1F | 3.463

CC(C)(CNN)c1nc(C(F)(F)F)ns1:

C-F: CC(C)(CNN)c1nc([C](F)F)ns1 + fluorine atom ([F]) | 5.199
C-C: CC(C)(CNN)c1n[c]ns1 + F[C](F)F | 4.659
C-C: C[C](C)CNN + FC(F)(F)c1n[c]sn1 | 4.644
C-H: [CH2]C(C)(CNN)c1nc(C(F)(F)F)ns1 + hydrogen atom ([H]) | 4.453
C-H: CC(C)([CH]NN)c1nc(C(F)(F)F)ns1 + hydrogen atom ([H]) | 4.035
N-H: CC(C)(CN[NH])c1nc(C(F)(F)F)ns1 + hydrogen atom ([H]) | 3.577
N-H: CC(C)(C[N]N)c1nc(C(F)(F)F)ns1 + hydrogen atom ([H]) | 3.442
C-C: methyl radical ([CH3]) + C[C](CNN)c1nc(C(F)(F)F)ns1 | 3.261
C-N: [CH2]C(C)(C)c1nc(C(F)(F)F)ns1 + [NH]N | 3.001
C-C: C[C](C)c1nc(C(F)(F)F)ns1 + [CH2]NN | 2.976
N-N: CC(C)(C[NH])c1nc(C(F)(F)F)ns1 + amino radical ([NH2]) | 2.793

CC(C)(CO)c1cnc2ccc(Cl)nc2c1:

C-H: CC(C)(CO)c1cnc2[c]cc(Cl)nc2c1 + hydrogen atom ([H]) | 4.980
C-H: CC(C)(CO)c1cnc2c[c]c(Cl)nc2c1 + hydrogen atom ([H]) | 4.961
C-H: CC(C)(CO)c1[c]c2nc(Cl)ccc2nc1 + hydrogen atom ([H]) | 4.939
O-H: CC(C)(C[O])c1cnc2ccc(Cl)nc2c1 + hydrogen atom ([H]) | 4.577
C-H: CC(C)(CO)c1[c]nc2ccc(Cl)nc2c1 + hydrogen atom ([H]) | 4.550
C-H: [CH2]C(C)(CO)c1cnc2ccc(Cl)nc2c1 + hydrogen atom ([H]) | 4.446
C-C: C[C](C)CO + Clc1ccc2nc[c]cc2n1 | 4.376
C-H: CC(C)([CH]O)c1cnc2ccc(Cl)nc2c1 + hydrogen atom ([H]) | 4.135
C-O: [CH2]C(C)(C)c1cnc2ccc(Cl)nc2c1 + hydroxyl radical ([OH]) | 4.125
C-Cl: CC(C)(CO)c1cnc2cc[c]nc2c1 + chlorine atom ([Cl]) | 4.014
C-C: methyl radical ([CH3]) + C[C](CO)c1cnc2ccc(Cl)nc2c1 | 3.358
C-C: C[C](C)c1cnc2ccc(Cl)nc2c1 + [CH2]O | 3.145

CC(C)(COC(F)(F)F)C1CCCC1:

C-F: CC(C)(CO[C](F)F)C1CCCC1 + fluorine atom ([F]) | 5.566
C-O: [CH2]C(C)(C)C1CCCC1 + [O]C(F)(F)F | 4.374
C-H: CC(C)([CH]OC(F)(F)F)C1CCCC1 + hydrogen atom ([H]) | 4.321
C-H: CC(C)(COC(F)(F)F)C1C[CH]CC1 + hydrogen atom ([H]) | 4.170
C-H: CC(C)(COC(F)(F)F)C1[CH]CCC1 + hydrogen atom ([H]) | 4.162
C-H: CC(C)(COC(F)(F)F)[C]1CCCC1 + hydrogen atom ([H]) | 4.089
C-C: C[C](C)C1CCCC1 + [CH2]OC(F)(F)F | 3.850
C-C: methyl radical ([CH3]) + C[C](COC(F)(F)F)C1CCCC1 | 3.770
C-C: C[C](C)COC(F)(F)F + [CH]1CCCC1 | 3.584

CC(C)(COC(F)(F)F)c1ncc2ccncc2n1:

C-F: CC(C)(CO[C](F)F)c1ncc2ccncc2n1 + fluorine atom ([F]) | 5.565
C-H: CC(C)(COC(F)(F)F)c1ncc2[c]cncc2n1 + hydrogen atom ([H]) | 4.914
C-H: CC(C)(COC(F)(F)F)c1ncc2c[c]ncc2n1 + hydrogen atom ([H]) | 4.734
C-H: CC(C)(COC(F)(F)F)c1ncc2ccn[c]c2n1 + hydrogen atom ([H]) | 4.682
C-H: CC(C)(COC(F)(F)F)c1n[c]c2ccncc2n1 + hydrogen atom ([H]) | 4.560
C-O: CC(C)(C[O])c1ncc2ccncc2n1 + F[C](F)F | 4.558
C-H: [CH2]C(C)(COC(F)(F)F)c1ncc2ccncc2n1 + hydrogen atom ([H]) | 4.445
C-O: [CH2]C(C)(C)c1ncc2ccncc2n1 + [O]C(F)(F)F | 4.370
C-C: C[C](C)COC(F)(F)F + [c]1ncc2ccncc2n1 | 4.366
C-H: CC(C)([CH]OC(F)(F)F)c1ncc2ccncc2n1 + hydrogen atom ([H]) | 4.343
C-C: methyl radical ([CH3]) + C[C](COC(F)(F)F)c1ncc2ccncc2n1 | 3.383
C-C: C[C](C)c1ncc2ccncc2n1 + [CH2]OC(F)(F)F | 3.341

CC(C)(COc1ccncn1)Sc1ncc(S(C)(=O)=O)cn1:

C-H: CC(C)(COc1[c]cncn1)Sc1ncc(S(C)(=O)=O)cn1 + hydrogen atom ([H]) | 5.012
C-H: CC(C)(COc1ccn[c]n1)Sc1ncc(S(C)(=O)=O)cn1 + hydrogen atom ([H]) | 4.720
C-H: CC(C)(COc1c[c]ncn1)Sc1ncc(S(C)(=O)=O)cn1 + hydrogen atom ([H]) | 4.676
C-H: CC(C)(COc1ccncn1)Sc1n[c]c(S(C)(=O)=O)cn1 + hydrogen atom ([H]) | 4.669
C-O: CC(C)(C[O])Sc1ncc(S(C)(=O)=O)cn1 + [c]1ccncn1 | 4.596
C-H: [CH2]S(=O)(=O)c1cnc(SC(C)(C)COc2ccncn2)nc1 + hydrogen atom ([H]) | 4.517
C-H: [CH2]C(C)(COc1ccncn1)Sc1ncc(S(C)(=O)=O)cn1 + hydrogen atom ([H]) | 4.375
C-H: CC(C)([CH]Oc1ccncn1)Sc1ncc(S(C)(=O)=O)cn1 + hydrogen atom ([H]) | 4.297
C-S: CC(C)([S])COc1ccncn1 + CS(=O)(=O)c1cn[c]nc1 | 3.817
C-C: methyl radical ([CH3]) + C[C](COc1ccncn1)Sc1ncc(S(C)(=O)=O)cn1 | 3.661
C-C: C[C](C)Sc1ncc(S(C)(=O)=O)cn1 + [CH2]Oc1ccncn1 | 3.648
C-S: CC(C)(COc1ccncn1)Sc1nc[c]cn1 + C[S](=O)=O | 3.609
C-O: [CH2]C(C)(C)Sc1ncc(S(C)(=O)=O)cn1 + [O]c1ccncn1 | 3.575
C-S: C[C](C)COc1ccncn1 + CS(=O)(=O)c1cnc([S])nc1 | 3.234
C-S: CC(C)(COc1ccncn1)Sc1ncc([S](=O)=O)cn1 + methyl radical ([CH3]) | 3.142

CC(C)(CS(N)(=O)=O)c1nn[nH]n1:

N-H: CC(C)(CS(N)(=O)=O)C1=N[N]N=N1 + hydrogen atom ([H]) | 4.718
C-C: C[C](C)CS(N)(=O)=O + [c]1nn[nH]n1 | 4.678
N-H: CC(C)(CS([NH])(=O)=O)c1nn[nH]n1 + hydrogen atom ([H]) | 4.602
C-H: [CH2]C(C)(CS(N)(=O)=O)c1nn[nH]n1 + hydrogen atom ([H]) | 4.445
C-H: CC(C)([CH]S(N)(=O)=O)c1nn[nH]n1 + hydrogen atom ([H]) | 4.391
C-C: C[C](C)c1nn[nH]n1 + [CH2]S(N)(=O)=O | 3.401
C-C: methyl radical ([CH3]) + C[C](CS(N)(=O)=O)c1nn[nH]n1 | 3.346
N-S: CC(C)(C[S](=O)=O)c1nn[nH]n1 + amino radical ([NH2]) | 3.326
C-S: [CH2]C(C)(C)c1nn[nH]n1 + N[S](=O)=O | 3.222

CC(C)(CS(N)(=O)=O)c1nnno1:

N-H: CC(C)(CS([NH])(=O)=O)c1nnno1 + hydrogen atom ([H]) | 4.647
C-H: [CH2]C(C)(CS(N)(=O)=O)c1nnno1 + hydrogen atom ([H]) | 4.487
C-H: CC(C)([CH]S(N)(=O)=O)c1nnno1 + hydrogen atom ([H]) | 4.381
N-S: CC(C)(C[S](=O)=O)c1nnno1 + amino radical ([NH2]) | 3.406
C-C: C[C](C)c1nnno1 + [CH2]S(N)(=O)=O | 3.356
C-C: methyl radical ([CH3]) + C[C](CS(N)(=O)=O)c1nnno1 | 3.315
C-S: [CH2]C(C)(C)c1nnno1 + N[S](=O)=O | 3.214